# Heats of reaction (computed, isolated molecules, 298.15 K, ±3 kJ/mol)

| reaction | type | ΔH (kJ/mol) | Gibbs energy of reaction (kJ/mol) |
| --- | --- | --- | --- |
| CCCC(=O)B(O)O + NO (hydroxylamine) ⇌ CCCC(=NO)B(O)O + O (water) | oxime formation | -74.5 | -67.0 |